# Conformers (calculated, isolated molecules, atoms numbered as in the SMILES, hydrogens last, ±0.4 kJ/mol)

## NS(=O)(=O)[C@@H]1CCCO[C@@H](Br)C1

conformer	shape	relative energy (kJ/mol)
1	H13-N1-S2-O3 -1°; N1-S2-C5-C6 -59°	0.0
2	H13-N1-S2-O3 124°; N1-S2-C5-C6 -170°	2.9
3	H13-N1-S2-O3 12°; N1-S2-C5-C6 65°	5.4
4	H13-N1-S2-O3 -2°; N1-S2-C5-C6 -178°	6.1
5	H13-N1-S2-O3 5°; N1-S2-C5-C6 61°	7.1

## NS(=O)(=O)[C@@H]1CCCO[C@H](Br)C1

conformer	shape	relative energy (kJ/mol)
1	H13-N1-S2-O3 -3°; N1-S2-C5-C6 65°	0.0
2	H13-N1-S2-O3 126°; N1-S2-C5-C6 -175°	0.5
3	H13-N1-S2-O3 -3°; N1-S2-C5-C6 -176°	11.6
4	H13-N1-S2-O3 0°; N1-S2-C5-C6 -63°	12.4
5	H13-N1-S2-O3 -7°; N1-S2-C5-C6 67°	15.6

## NS(=O)(=O)[C@@H]1CCCO[C@H]1OCc1ccns1

conformer	shape	relative energy (kJ/mol)
1	H18-N1-S2-O3 60°; N1-S2-C5-C6 -164°; O9-C10-O11-C12 -72°; C10-O11-C12-C13 -140°; O11-C12-C13-C14 55°; S2 on C5 equatorial; O11 on C10 equatorial; hydrogen bond N1-H···O11 2.23 Å	0.0
2	H18-N1-S2-O3 -171°; N1-S2-C5-C6 -165°; O9-C10-O11-C12 -66°; C10-O11-C12-C13 -167°; O11-C12-C13-C14 -119°; S2 on C5 equatorial; O11 on C10 equatorial; hydrogen bond N1-H···O11 2.27 Å	0.8
3	H18-N1-S2-O3 -13°; N1-S2-C5-C6 73°; O9-C10-O11-C12 -81°; C10-O11-C12-C13 -79°; O11-C12-C13-C14 -58°; S2 on C5 equatorial; O11 on C10 equatorial	9.1
4	H18-N1-S2-O3 -140°; N1-S2-C5-C6 75°; O9-C10-O11-C12 -71°; C10-O11-C12-C13 -72°; O11-C12-C13-C14 114°; S2 on C5 equatorial; O11 on C10 equatorial	9.4
5	H18-N1-S2-O3 -7°; N1-S2-C5-C6 -49°; O9-C10-O11-C12 -69°; C10-O11-C12-C13 -162°; O11-C12-C13-C14 23°; S2 on C5 equatorial; O11 on C10 equatorial	14.5